## Geometry and vibrations, computed (isolated molecules, Å, at the energy minimum)

### N/N=C\Br, CH3BrN2

Frequencies (harmonic, cm-1): 223, 380, 505, 533, 700, 750, 773, 1098, 1282, 1327, 1643, 1670, 3251, 3471, 3648
Zero-point energy: 127 kJ/mol
Entropy at 298.15 K (vibrations below 60 cm^-1 counted as 60): 297.5 J/(mol K)
Rotational constants (GHz): 15.324, 2.677, 2.284

7
N/N=C\Br
N 0.0071 -0.3692 1.1621
N 0.8040 -0.0892 0.0937
C 0.3271 0.4690 -0.9315
Br -1.5225 0.8864 -1.1724
H 0.4013 -1.1296 1.6890
H -0.9681 -0.5127 0.9230
H 0.9510 0.7453 -1.7638

### N/N=C\C(N)=O, C2H5N3O

Frequencies (harmonic, cm-1): 95, 135, 257, 309, 396, 418, 504, 554, 713, 744, 778, 830, 926, 1092, 1154, 1295, 1335, 1455, 1592, 1614, 1628, 1731, 3182, 3472, 3616, 3719, 3756
Zero-point energy: 223 kJ/mol
Entropy at 298.15 K (vibrations below 60 cm^-1 counted as 60): 332.4 J/(mol K)
Rotational constants (GHz): 8.594, 2.732, 2.075

11
N/N=C\C(N)=O
N -1.3709 0.9075 1.3526
N -0.4009 0.0476 1.6323
C 0.3297 -0.4389 0.6820
C 0.2373 -0.0722 -0.7411
N 1.1030 -0.7256 -1.5595
O -0.5408 0.7743 -1.1730
H -1.7435 1.3732 2.1558
H -1.4090 1.3184 0.4280
H 1.0746 -1.1579 0.9935
H 1.0445 -0.5513 -2.5454
H 1.6759 -1.4752 -1.2253

### N/N=C/CCl, C2H5ClN2

Frequencies (harmonic, cm-1): 91, 185, 308, 376, 402, 556, 716, 764, 876, 947, 1100, 1147, 1211, 1266, 1290, 1419, 1485, 1665, 1693, 3070, 3098, 3174, 3476, 3637
Zero-point energy: 203 kJ/mol
Entropy at 298.15 K (vibrations below 60 cm^-1 counted as 60): 321.6 J/(mol K)
Rotational constants (GHz): 16.499, 1.580, 1.519

10
N/N=C/CCl
N 1.1825 -1.3832 -1.0310
N 0.9222 -0.2691 -0.2661
C -0.2998 0.0626 -0.1227
C -0.6265 1.3007 0.6272
Cl -1.6095 0.9064 2.0761
H 2.0580 -1.7862 -0.7415
H 0.4384 -2.0717 -1.0173
H -1.1203 -0.5331 -0.5273
H -1.2281 1.9880 0.0394
H 0.2830 1.7855 0.9632

### N/N=C\CF, C2H5FN2

Frequencies (harmonic, cm-1): 140, 240, 316, 455, 576, 698, 741, 832, 929, 1021, 1089, 1127, 1279, 1330, 1378, 1416, 1505, 1659, 1691, 3057, 3136, 3194, 3520, 3653
Zero-point energy: 209 kJ/mol
Entropy at 298.15 K (vibrations below 60 cm^-1 counted as 60): 304.2 J/(mol K)
Rotational constants (GHz): 9.210, 4.186, 3.174

10
N/N=C\CF
N -0.3685 1.0239 1.2018
N 0.0539 1.3527 -0.0629
C 0.3769 0.3834 -0.8354
C 0.3313 -1.0580 -0.4425
F -0.9719 -1.4398 -0.0994
H -0.9435 0.1935 1.2513
H -0.8233 1.8190 1.6155
H 0.7405 0.6580 -1.8154
H 0.9496 -1.2284 0.4405
H 0.6551 -1.7042 -1.2535

### N/N=C/CO, C2H6N2O

Frequencies (harmonic, cm-1): 162, 222, 250, 349, 392, 444, 707, 780, 877, 938, 1048, 1133, 1155, 1256, 1264, 1331, 1410, 1473, 1517, 1667, 1714, 3005, 3032, 3071, 3476, 3626, 3746
Zero-point energy: 240 kJ/mol
Entropy at 298.15 K (vibrations below 60 cm^-1 counted as 60): 312.1 J/(mol K)
Rotational constants (GHz): 15.857, 2.893, 2.493

11
N/N=C/CO
N 1.1700 -1.7379 -0.4268
N 0.7464 -0.4287 -0.2858
C -0.3985 -0.2236 0.2256
C -0.8394 1.1859 0.4701
O 0.1109 2.1264 0.0435
H 1.8237 -1.7868 -1.1914
H 0.4048 -2.3861 -0.5753
H -1.0684 -1.0374 0.5097
H -1.7864 1.3592 -0.0500
H -1.0361 1.3102 1.5404
H 0.8729 1.6187 -0.2600

### N/N=C/Cl, CH3ClN2

Frequencies (harmonic, cm-1): 254, 298, 357, 462, 766, 873, 913, 1121, 1264, 1369, 1644, 1678, 3124, 3477, 3630
Zero-point energy: 127 kJ/mol
Entropy at 298.15 K (vibrations below 60 cm^-1 counted as 60): 288.3 J/(mol K)
Rotational constants (GHz): 56.294, 2.683, 2.569

7
N/N=C/Cl
N -1.1974 0.1176 0.4170
N -0.1836 -0.6661 -0.1062
C 0.8430 -0.0561 -0.5189
Cl 2.1193 -0.9304 -1.2664
H -1.7257 -0.4427 1.0658
H -0.8638 0.9618 0.8687
H 1.0083 1.0160 -0.4600